**Calculated binding of pairs of molecules (gas phase, best geometry found, against the relaxed molecules far apart, machine-learned potential, ±0.4 kJ/mol)**

pair                            energy gained on contact (kJ/mol)  closest contact
NC=O with O=c1cc[nH]c(=O)[nH]1  72.1                               O···H 1.76 Å
CS with C#N                     15.3                               S···H 2.61 Å

18
NC=O and O=c1cc[nH]c(=O)[nH]1, energy gained on contact 72.1 kJ/mol
N 2.736 1.660 -0.352
C 2.484 1.982 0.918
O 1.521 1.584 1.566
H 2.105 1.040 -0.859
H 3.549 2.031 -0.805
H 3.223 2.655 1.367
O -3.044 -2.514 -1.350
C -2.282 -1.783 -0.754
C -2.416 -1.332 0.619
C -1.479 -0.521 1.144
N -0.391 -0.094 0.430
C -0.178 -0.461 -0.867
O 0.788 -0.089 -1.521
N -1.137 -1.287 -1.393
H -3.267 -1.665 1.188
H -1.525 -0.158 2.159
H 0.310 0.524 0.859
H -0.997 -1.572 -2.350

9
CS and C#N, energy gained on contact 15.3 kJ/mol
C 0.545 -1.081 0.581
S -0.659 -0.105 1.518
H 1.035 -0.483 -0.182
H -0.018 -1.876 0.100
H 1.282 -1.524 1.244
H 0.206 0.779 2.026
C -0.810 1.429 -1.737
N -0.533 1.679 -2.829
H -1.048 1.182 -0.721